One bond to hydrogen stretched or pressed: calculated positions (Å) and forces (kJ/mol/Å, ±0.9); atoms in the order of the SMILES, hydrogens last

| molecule | bond | relaxed length (Å) | length (Å) | force on H, away from its neighbour (kJ/mol/Å) | energy above the relaxed shape (kJ/mol) |
| --- | --- | --- | --- | --- | --- |
| COCCC(=S)[Si](C)(C)C | C9–H22 | 1.092 | 1.201 | -253.7 | 15.4 |

COCCC(=S)[Si](C)(C)C:

| atom | x (Å) | y (Å) | z (Å) | Fx (kJ/mol/Å) | Fy (kJ/mol/Å) | Fz (kJ/mol/Å) |
| --- | --- | --- | --- | --- | --- | --- |
| C1 | -0.376 | 1.442 | -2.814 | -2.9 | -0.3 | -0.3 |
| O2 | -0.315 | 1.249 | -1.419 | 0.3 | 0.2 | 0.3 |
| C3 | -1.541 | 1.568 | -0.796 | -0.8 | -0.3 | 2.8 |
| C4 | -1.431 | 1.233 | 0.682 | 1.7 | 1.1 | -0.9 |
| C5 | -1.154 | -0.239 | 0.865 | -1.5 | -1.3 | -0.3 |
| S6 | -2.393 | -1.296 | 0.960 | 1.3 | 0.6 | -0.2 |
| Si7 | 0.616 | -0.937 | 0.899 | -5.5 | 3.2 | 7.3 |
| C8 | 0.879 | -1.898 | -0.676 | -2.3 | -0.9 | 1.9 |
| C9 | 1.839 | 0.465 | 1.050 | -31.4 | 115.0 | 192.4 |
| C10 | 0.745 | -2.064 | 2.378 | 0.0 | -1.8 | 0.0 |
| H11 | -0.595 | 2.486 | -3.058 | 0.1 | -0.4 | 0.4 |
| H12 | -1.143 | 0.806 | -3.265 | 0.5 | 0.7 | 0.4 |
| H13 | 0.595 | 1.176 | -3.222 | 2.4 | -0.1 | -0.9 |
| H14 | -2.355 | 0.984 | -1.241 | 0.5 | -0.6 | -0.8 |
| H15 | -1.766 | 2.632 | -0.928 | -0.3 | 0.4 | -0.8 |
| H16 | -0.632 | 1.835 | 1.119 | -0.8 | -0.7 | 0.1 |
| H17 | -2.378 | 1.491 | 1.159 | 0.3 | 0.1 | 0.2 |
| H18 | 1.860 | -2.375 | -0.678 | 2.0 | -0.7 | -0.3 |
| H19 | 0.121 | -2.676 | -0.768 | 1.6 | 1.3 | 0.5 |
| H20 | 0.808 | -1.242 | -1.541 | 0.3 | 1.4 | -2.1 |
| H21 | 2.860 | 0.077 | 1.065 | -1.5 | 5.7 | 8.5 |
| H22 | 1.674 | 1.085 | 2.065 | 36.2 | -130.8 | -214.3 |
| H23 | 1.744 | 1.150 | 0.209 | -0.8 | 7.1 | 6.4 |
| H24 | 1.742 | -2.506 | 2.432 | -0.3 | -0.2 | 0.2 |
| H25 | 0.567 | -1.523 | 3.307 | 0.0 | 0.6 | -0.4 |
| H26 | 0.014 | -2.870 | 2.310 | 0.8 | 0.7 | 0.1 |